**Computed bonds broken and formed (gas phase, 298.15 K, bond dissociation enthalpies in kcal/mol, ±0.5 kcal/mol)**

SC1CCC(Cl)CC1 + BrBr (bromine) -> SC1CCC(Cl)C(Br)C1 + Br (hydrogen bromide)
Broken: C-H in SC1CCC(Cl)CC1 98.2, Br-Br in BrBr (bromine) 46.0
Formed: C-Br in SC1CCC(Cl)C(Br)C1 69.6, H-Br in Br (hydrogen bromide) 87.2
ΔH = 144.2 - 156.8 = -12.6 kcal/mol

COc1ccnc(C)n1 + ClCl (chlorine) -> Cl (hydrogen chloride) + Cc1nccc(OCCl)n1
Broken: H-C in COc1ccnc(C)n1 98.9, Cl-Cl in ClCl (chlorine) 57.8
Formed: H-Cl in Cl (hydrogen chloride) 103.0, C-Cl in Cc1nccc(OCCl)n1 82.6
ΔH = 156.7 - 185.6 = -28.9 kcal/mol